Proton affinities (computed, gas phase, 298.15 K, machine-learned potential, ±2 kJ/mol)

CP(C)C(O)(C#N)CB(O)O:

ion formed: atom | proton affinity (kJ/mol)
C[PH+](C)C(O)(C#N)CB(O)O: P | 925
CP(C)C(O)(C#[NH+])CB(O)O: N | 819
CP(C)C([OH2+])(C#N)CB(O)O: O | 814
CP(C)C(O)(C#N)CB(O)[OH2+]: O | 805

CP(C)C(O)(C#N)Cc1ccncc1:

CP(C)C(O)(C#N)Cc1cc[nH+]cc1: N | 946
C[PH+](C)C(O)(C#N)Cc1ccncc1: P | 902
CP(C)C(O)(C#[NH+])Cc1ccncc1: N | 804
CP(C)C([OH2+])(C#N)Cc1ccncc1: O | 758

CP(C)CC(O)(O)C#N:

C[PH+](C)CC(O)(O)C#N: P | 929
CP(C)CC(O)(O)C#[NH+]: N | 794

CS(=O)(=O)C(O)(C#N)CN:

CS(=O)(=O)C(O)(C#N)C[NH3+]: N | 875
CS(=O)(=O)C(O)(C#[NH+])CN: N | 773

CS(=O)(=O)CC(O)(C#N)S(C)(=O)=O:

CS(=O)(=O)CC(O)(C#N)S(C)(=O)=[OH+]: O | 809
CS(=O)(=O)C(O)(C#N)CS(C)(=O)=[OH+]: O | 803
CS(=O)(=O)CC(O)(C#[NH+])S(C)(=O)=O: N | 776

CS(=O)(=O)CC(O)(C#N)c1ccc(Cl)cc1:

CS(=O)(=[OH+])CC(O)(C#N)c1ccc(Cl)cc1: O | 808
CS(=O)(=O)CC(O)(C#[NH+])c1ccc(Cl)cc1: N | 801